Computed bond dissociation enthalpy by substituent (gas phase, 298.15 K, from a machine-learned potential, ±3 kJ/mol)

substituent: molecule, product, bond dissociation enthalpy (kJ/mol)
tert-butyl: CC(C)(C)Cc1cccc(O[N+](=O)[O-])c1, CC(C)(C)Cc1c[c]cc(O[N+](=O)[O-])c1 + [H], 473.1
chloro: O=[N+]([O-])Oc1cccc(CCl)c1, O=[N+]([O-])Oc1c[c]cc(CCl)c1 + [H], 474.9
methoxycarbonyl: COC(=O)Cc1cccc(O[N+](=O)[O-])c1, COC(=O)Cc1c[c]cc(O[N+](=O)[O-])c1 + [H], 474.3
H: Cc1cccc(O[N+](=O)[O-])c1, Cc1c[c]cc(O[N+](=O)[O-])c1 + [H], 473.3
mercapto: O=[N+]([O-])Oc1cccc(CS)c1, O=[N+]([O-])Oc1c[c]cc(CS)c1 + [H], 474.1
fluoro: O=[N+]([O-])Oc1cccc(CF)c1, O=[N+]([O-])Oc1c[c]cc(CF)c1 + [H], 474.3
nitro: O=[N+]([O-])Cc1cccc(O[N+](=O)[O-])c1, O=[N+]([O-])Cc1c[c]cc(O[N+](=O)[O-])c1 + [H], 475.9
methyl: CCc1cccc(O[N+](=O)[O-])c1, CCc1c[c]cc(O[N+](=O)[O-])c1 + [H], 473.2